Tautomers (computed, isolated molecules, 298.15 K, ±0.5 kcal/mol)

{"tautomer_a": "C=C(O)OCC(F)C(=O)OC", "tautomer_b": "COC(=O)C(F)COC(C)=O", "delta_h_a_to_b_kcal_per_mol": -27.3, "delta_g_a_to_b_kcal_per_mol": -27.1, "b_at_equilibrium": ">99"}
{"tautomer_a": "COC(O)=C(F)COC(C)=O", "tautomer_b": "COC(=O)C(F)COC(C)=O", "delta_h_a_to_b_kcal_per_mol": -23.1, "delta_g_a_to_b_kcal_per_mol": -23.0, "b_at_equilibrium": ">99"}
{"tautomer_a": "C=C(O)OCC(F)=C(O)OC", "tautomer_b": "COC(=O)C(F)COC(C)=O", "delta_h_a_to_b_kcal_per_mol": -52.5, "delta_g_a_to_b_kcal_per_mol": -52.0, "b_at_equilibrium": ">99"}
{"tautomer_a": "CC(C)(C)CN=C(O)C=[N+]([O-])O", "tautomer_b": "CC(C)(C)CNC(=O)C[N+](=O)[O-]", "delta_h_a_to_b_kcal_per_mol": -20.5, "delta_g_a_to_b_kcal_per_mol": -20.8, "b_at_equilibrium": ">99"}
{"tautomer_a": "CC(C)(C)CNC(O)=C[N+](=O)[O-]", "tautomer_b": "CC(C)(C)CNC(=O)C[N+](=O)[O-]", "delta_h_a_to_b_kcal_per_mol": -8.8, "delta_g_a_to_b_kcal_per_mol": -9.8, "b_at_equilibrium": ">99"}
{"tautomer_a": "CC(C)(C)CNC(O)=C=[N+]([O-])O", "tautomer_b": "CC(C)(C)CNC(=O)C[N+](=O)[O-]", "delta_h_a_to_b_kcal_per_mol": -45.1, "delta_g_a_to_b_kcal_per_mol": -46.0, "b_at_equilibrium": ">99"}
{"tautomer_a": "CC(C)(C)CNC(=O)C=[N+]([O-])O", "tautomer_b": "CC(C)(C)CNC(=O)C[N+](=O)[O-]", "delta_h_a_to_b_kcal_per_mol": -6.3, "delta_g_a_to_b_kcal_per_mol": -7.1, "b_at_equilibrium": ">99"}
{"tautomer_a": "CCc1cccc(C(O)C=S)c1", "tautomer_b": "CCc1cccc(C(=O)CS)c1", "delta_h_a_to_b_kcal_per_mol": -14.4, "delta_g_a_to_b_kcal_per_mol": -14.8, "b_at_equilibrium": ">99"}
{"tautomer_a": "CCc1cccc(C(O)=CS)c1", "tautomer_b": "CCc1cccc(C(=O)CS)c1", "delta_h_a_to_b_kcal_per_mol": -5.8, "delta_g_a_to_b_kcal_per_mol": -6.1, "b_at_equilibrium": ">99"}
{"tautomer_a": "COC(O)=C1C=c2cccc(Br)c2=N1", "tautomer_b": "COC(=O)c1cc2cccc(Br)c2[nH]1", "delta_h_a_to_b_kcal_per_mol": -32.4, "delta_g_a_to_b_kcal_per_mol": -32.8, "b_at_equilibrium": ">99"}
{"tautomer_a": "COC(=O)C1C=c2cccc(Br)c2=N1", "tautomer_b": "COC(=O)c1cc2cccc(Br)c2[nH]1", "delta_h_a_to_b_kcal_per_mol": -37.0, "delta_g_a_to_b_kcal_per_mol": -36.8, "b_at_equilibrium": ">99"}
{"tautomer_a": "CC(C)=c1ncc(=C(O)O)cn1", "tautomer_b": "CC(C)c1ncc(C(=O)O)cn1", "delta_h_a_to_b_kcal_per_mol": -39.0, "delta_g_a_to_b_kcal_per_mol": -38.4, "b_at_equilibrium": ">99"}
{"tautomer_a": "CC(C)=C1N=CC(C(=O)O)C=N1", "tautomer_b": "CC(C)c1ncc(C(=O)O)cn1", "delta_h_a_to_b_kcal_per_mol": -27.7, "delta_g_a_to_b_kcal_per_mol": -27.4, "b_at_equilibrium": ">99"}
{"tautomer_a": "C=C(O)Oc1cccc2ccc(OC)cc12", "tautomer_b": "COc1ccc2cccc(OC(C)=O)c2c1", "delta_h_a_to_b_kcal_per_mol": -23.7, "delta_g_a_to_b_kcal_per_mol": -24.2, "b_at_equilibrium": ">99"}